One bond to hydrogen stretched or pressed, calculated positions (pm) and forces (nN, ±0.014). Atoms in the order of the SMILES, hydrogens last

| molecule | bond | relaxed length (pm) | length (pm) | force on H, away from its neighbour (nN) | energy above the relaxed shape (zJ) |
| --- | --- | --- | --- | --- | --- |
| FC(F)c1ccc([C@H]2CO2)s1 | C5–H13 | 107.9 | 118.7 | -4.513 | 27 |

FC(F)c1ccc([C@H]2CO2)s1:

F1: at (-92.2, 380.9, 15.4); force (0.005, -0.009, 0.007)
C2: at (-134.3, 275.9, 90.9); force (-0.025, 0.007, -0.005)
F3: at (-86.6, 298.0, 216.5); force (0.010, 0.014, -0.015)
C4: at (-84.5, 147.2, 36.5); force (-0.158, 0.067, 0.046)
C5: at (-159.9, 37.1, 7.8); force (-4.127, -0.114, 0.491)
C6: at (-81.8, -71.5, -40.1); force (-0.158, -0.091, 0.004)
C7: at (51.2, -40.7, -46.3); force (-0.034, 0.029, 0.007)
C8: at (161.6, -129.4, -88.3); force (0.048, 0.015, -0.030)
C9: at (190.5, -253.1, -14.8); force (-0.053, 0.011, -0.001)
O10: at (121.3, -255.8, -139.9); force (0.002, -0.004, -0.001)
S11: at (82.4, 120.3, 5.1); force (-0.028, -0.008, 0.014)
H12: at (-243.1, 278.0, 95.1); force (0.022, -0.011, -0.006)
H13: at (-277.8, 34.1, 21.5); force (4.481, 0.121, -0.525)
H14: at (-120.5, -167.6, -70.0); force (0.004, 0.002, -0.011)
H15: at (242.9, -82.5, -142.7); force (-0.032, -0.008, 0.023)
H16: at (129.4, -276.7, 71.4); force (0.004, -0.005, 0.000)
H17: at (290.4, -294.4, -16.9); force (0.040, -0.016, -0.001)